Conformers, calculated (gas phase, atoms numbered as in the SMILES, hydrogens last, machine-learned potential, ±0.4 kJ/mol)

C[Si](C)(C)[C@@H](c1cn[nH]n1)[C@@H](B(O)O)c1cncnn1

| conformer | shape | energy above the lowest (kJ/mol) |
| --- | --- | --- |
| 1 | C1-Si2-C5-C6 159°; Si2-C5-C6-C7 71°; Si2-C5-C11-B12 53°; C5-C11-B12-O13 81°; C11-B12-O13-H34 7°; hydrogen bond O13-H···N20 1.97 Å | 0.0 |
| 2 | C1-Si2-C5-C6 57°; Si2-C5-C6-C7 -134°; Si2-C5-C11-B12 161°; C5-C11-B12-O13 -77°; C11-B12-O13-H34 177°; hydrogen bond O14-H···N20 1.93 Å | 5.4 |

C(#CC1CC1)CCc1ccccc1

| conformer | shape | energy above the lowest (kJ/mol) |
| --- | --- | --- |
| 1 | C1-C6-C7-C8 61°; C6-C7-C8-C9 -95° | 0.0 |
| 2 | C1-C6-C7-C8 62°; C6-C7-C8-C9 86° | 0.1 |
| 3 | C1-C6-C7-C8 61°; C6-C7-C8-C9 82° | 0.5 |
| 4 | C1-C6-C7-C8 61°; C6-C7-C8-C9 85° | 0.6 |
| 5 | C1-C6-C7-C8 180°; C6-C7-C8-C9 88° | 2.1 |

C=C[C@@]1(Br)Nc2nnsc2CCC1(CC)CC

| conformer | shape | energy above the lowest (kJ/mol) |
| --- | --- | --- |
| 1 | C1-C2-C3-Br4 -127°; C12-C13-C14-C15 -162°; C12-C13-C16-C17 58° | 0.0 |
| 2 | C1-C2-C3-Br4 9°; C12-C13-C14-C15 27°; C12-C13-C16-C17 -60° | 6.6 |
| 3 | C1-C2-C3-Br4 -9°; C12-C13-C14-C15 70°; C12-C13-C16-C17 83° | 12.3 |
| 4 | C1-C2-C3-Br4 3°; C12-C13-C14-C15 -57°; C12-C13-C16-C17 -174° | 14.2 |
| 5 | C1-C2-C3-Br4 -132°; C12-C13-C14-C15 80°; C12-C13-C16-C17 -55° | 16.8 |

C[C@@H](c1c[nH]c2c3c(ccc12)CCC3)[C@H]1CCC[C@@H](S(N)(=O)=O)S1

| conformer | shape | energy above the lowest (kJ/mol) |
| --- | --- | --- |
| 1 | C1-C2-C3-C4 18°; C1-C2-C15-C16 -53°; C18-C19-S20-N21 59°; C19-S20-N21-H47 -126°; C2 on C15 equatorial; S20 on C19 equatorial | 0.0 |
| 2 | C1-C2-C3-C4 36°; C1-C2-C15-C16 168°; C18-C19-S20-N21 59°; C19-S20-N21-H47 -125°; C2 on C15 equatorial; S20 on C19 equatorial | 3.1 |
| 3 | C1-C2-C3-C4 -118°; C1-C2-C15-C16 61°; C18-C19-S20-N21 -171°; C19-S20-N21-H47 -103°; C2 on C15 equatorial; S20 on C19 equatorial | 3.7 |
| 4 | C1-C2-C3-C4 16°; C1-C2-C15-C16 -53°; C18-C19-S20-N21 -66°; C19-S20-N21-H47 -115°; C2 on C15 equatorial; S20 on C19 equatorial | 4.6 |
| 5 | C1-C2-C3-C4 16°; C1-C2-C15-C16 -53°; C18-C19-S20-N21 -65°; C19-S20-N21-H47 -116°; C2 on C15 equatorial; S20 on C19 equatorial | 4.7 |

C=CCN(CN)c1ccno1

| conformer | shape | energy above the lowest (kJ/mol) |
| --- | --- | --- |
| 1 | C1-C2-C3-N4 122°; C2-C3-N4-C5 -70°; C3-N4-C5-N6 86°; N4-C5-N6-H19 -56°; C3-N4-C7-C8 14° | 0.0 |
| 2 | C1-C2-C3-N4 120°; C2-C3-N4-C5 -72°; C3-N4-C5-N6 83°; N4-C5-N6-H19 -59°; C3-N4-C7-C8 -168° | 0.6 |
| 3 | C1-C2-C3-N4 -5°; C2-C3-N4-C5 -93°; C3-N4-C5-N6 98°; N4-C5-N6-H19 -56°; C3-N4-C7-C8 4° | 3.0 |
| 4 | C1-C2-C3-N4 2°; C2-C3-N4-C5 86°; C3-N4-C5-N6 112°; N4-C5-N6-H19 -56°; C3-N4-C7-C8 -1° | 3.1 |
| 5 | C1-C2-C3-N4 126°; C2-C3-N4-C5 90°; C3-N4-C5-N6 -90°; N4-C5-N6-H19 58°; C3-N4-C7-C8 -10° | 6.0 |

C[C@@H](COC(F)(F)F)[C@@]1(S(C)(=O)=O)CCN1C

| conformer | shape | energy above the lowest (kJ/mol) |
| --- | --- | --- |
| 1 | C1-C2-C3-O4 -157°; C2-C3-O4-C5 -175°; C3-O4-C5-F6 -177°; C1-C2-C9-S10 85°; C2-C9-S10-C11 66° | 0.0 |
| 2 | C1-C2-C3-O4 64°; C2-C3-O4-C5 -174°; C3-O4-C5-F6 -56°; C1-C2-C9-S10 -177°; C2-C9-S10-C11 -165° | 0.7 |
| 3 | C1-C2-C3-O4 -52°; C2-C3-O4-C5 -179°; C3-O4-C5-F6 61°; C1-C2-C9-S10 -175°; C2-C9-S10-C11 -165° | 3.3 |
| 4 | C1-C2-C3-O4 -63°; C2-C3-O4-C5 -105°; C3-O4-C5-F6 -61°; C1-C2-C9-S10 -76°; C2-C9-S10-C11 176° | 4.1 |
| 5 | C1-C2-C3-O4 -45°; C2-C3-O4-C5 -92°; C3-O4-C5-F6 -180°; C1-C2-C9-S10 -175°; C2-C9-S10-C11 -165° | 6.2 |